# Reaction enthalpies from bond strengths, computed (gas phase, 298.15 K, bond dissociation enthalpies in kcal/mol, from a machine-learned potential, ±0.5 kcal/mol)

CC(C#N)CCCN + BrBr (bromine) -> CC(C#N)CCCBr + NBr; broken C-N in CC(C#N)CCCN 86.2, Br-Br in BrBr (bromine) 46.0; formed C-Br in CC(C#N)CCCBr 71.5, N-Br in NBr 52.1; ΔH 132.2 - 123.6 = 8.6 kcal/mol